Calculated reaction energies (isolated molecules, 298.15 K, ±0.03 eV)

reaction: type | heat of reaction (eV) | Gibbs energy of reaction (eV)
- COC1CN(S(C)(=O)=O)CCO1 + ClCl (chlorine) -> COC1CN(S(C)(=O)=O)CC(Cl)O1 + Cl (hydrogen chloride): chlorination of a saturated carbon | -1.340 | -1.318
- OCC1CCN(Br)CC1 + ClCl (chlorine) -> OCC1CCN(Br)C(Cl)C1 + Cl (hydrogen chloride): chlorination of a saturated carbon | -1.325 | -1.304
- CC(=O)Oc1nc(C(=O)O)cs1 + O[N+](=O)[O-] (nitric acid) -> CC(=O)Oc1nc(C(=O)O)c([N+](=O)[O-])s1 + O (water): nitration of the aromatic ring with nitric acid | -0.679 | -0.631
- NCCOCCN + ClCl (chlorine) -> NCCOC(Cl)CN + Cl (hydrogen chloride): chlorination of a saturated carbon | -1.504 | -1.471
- NCC1CCCC(CN)O1 + ClCl (chlorine) -> NCC1CCCC(C(N)Cl)O1 + Cl (hydrogen chloride): chlorination of a saturated carbon | -1.515 | -1.475
- O=CC(O)C(O)C(F)F + OO (hydrogen peroxide) -> O=C(O)C(O)C(O)C(F)F + O (water): oxidation of the C(=O)-H group with hydrogen peroxide | -3.799 | -3.741
- COC(=O)C1COC(C#N)C1 + O (water) -> CO (methanol) + N#CC1CC(C(=O)O)CO1: hydrolysis of the C(=O)-O bond | 0.232 | 0.177